Computed conformers of F[C@@H]1c2nnncc2C[C@H]1Oc1ccc2ccncc2c1 (isolated molecules, atoms numbered as in the SMILES, hydrogens last, machine-learned potential, ±0.4 kJ/mol):

conformer: shape | relative energy (kJ/mol)
- 1: C9-C10-O11-C12 -169°; C10-O11-C12-C13 179° | 0.00
- 2: C9-C10-O11-C12 -76°; C10-O11-C12-C13 179° | 1.26
- 3: C9-C10-O11-C12 -74°; C10-O11-C12-C13 177° | 6.68
- 4: C9-C10-O11-C12 -172°; C10-O11-C12-C13 7° | 7.05